Electron affinities of radicals (calculated, gas phase, 298.15 K, machine-learned potential, ±0.4 kcal/mol)

radical: anion, electron affinity (kcal/mol)
CC(C)([S])CBr: CC(C)([S-])CBr, 61.6